Bond lengths and angles, calculated (gas phase, atoms numbered as in the SMILES, hydrogens last)

CN(C)c1cccc(NCS)c1:

bond: length (Å)
C1-N2: 1.448
N2-C3: 1.447
N2-C4: 1.389
C4:C5: 1.403
C5:C6: 1.389
C6:C7: 1.384
C7:C8: 1.397
C8-N9: 1.400
N9-C10: 1.430
C10-S11: 1.839
C8:C12: 1.394
C12:C4: 1.406

angle: value (degrees)
C1-N2-C3: 115.6
C1-N2-C4: 117.5
C3-N2-C4: 117.9
N2-C4-C5: 121.2
N2-C4-C12: 120.4
C5-C4-C12: 118.4
C4-C5-C6: 119.8
C5-C6-C7: 121.7
C6-C7-C8: 119.1
C7-C8-N9: 118.7
C7-C8-C12: 119.8
N9-C8-C12: 121.5
C8-N9-C10: 120.4
N9-C10-S11: 116.3

C=C(C)[C@H](C#N)CC(F)F:

bond: length (Å)
C1=C2: 1.333
C2-C3: 1.498
C2-C4: 1.516
C4-C5: 1.471
C5#N6: 1.157
C4-C7: 1.536
C7-C8: 1.505
C8-F9: 1.356
C8-F10: 1.362

angle: value (degrees)
C1-C2-C3: 123.2
C1-C2-C4: 119.6
C3-C2-C4: 117.2
C2-C4-C5: 110.4
C2-C4-C7: 112.1
C5-C4-C7: 109.6
C4-C5-N6: 177.9
C4-C7-C8: 112.3
C7-C8-F9: 109.4
C7-C8-F10: 109.6
F9-C8-F10: 107.1

N#Cc1ccc(COC(=O)OCC(=O)O)cc1:

bond: length (Å)
N1#C2: 1.158
C2-C3: 1.435
C3:C4: 1.395
C4:C5: 1.388
C5:C6: 1.393
C6-C7: 1.500
C7-O8: 1.443
O8-C9: 1.328
C9=O10: 1.202
C9-O11: 1.338
O11-C12: 1.413
C12-C13: 1.512
C13=O14: 1.197
C13-O15: 1.344
C6:C16: 1.395
C16:C17: 1.386
C17:C3: 1.396

angle: value (degrees)
N1-C2-C3: 179.9
C2-C3-C4: 119.8
C2-C3-C17: 119.8
C4-C3-C17: 120.4
C3-C4-C5: 119.6
C4-C5-C6: 120.4
C5-C6-C7: 120.7
C5-C6-C16: 119.6
C7-C6-C16: 119.7
C6-C7-O8: 110.9
C7-O8-C9: 114.3
O8-C9-O10: 126.7
O8-C9-O11: 107.9
O10-C9-O11: 125.4

CO/C=N\OC(=O)CC(F)(F)F:

bond: length (Å)
C1-O2: 1.429
O2-C3: 1.333
C3=N4: 1.274
N4-O5: 1.416
O5-C6: 1.363
C6=O7: 1.190
C6-C8: 1.512
C8-C9: 1.506
C9-F10: 1.343
C9-F11: 1.331
C9-F12: 1.332

angle: value (degrees)
C1-O2-C3: 114.2
O2-C3-N4: 125.7
C3-N4-O5: 109.0
N4-O5-C6: 111.7
O5-C6-O7: 126.3
O5-C6-C8: 106.7
O7-C6-C8: 126.9
C6-C8-C9: 113.5
C8-C9-F10: 109.3
C8-C9-F11: 112.5
C8-C9-F12: 112.2
F10-C9-F11: 107.2
F10-C9-F12: 107.2
F11-C9-F12: 108.1

N[C@H]1CC[C@H]1O:

bond: length (Å)
N1-C2: 1.459
C2-C3: 1.541
C3-C4: 1.546
C4-C5: 1.542
C5-O6: 1.399
C5-C2: 1.551

angle: value (degrees)
N1-C2-C3: 110.5
N1-C2-C5: 108.6
C3-C2-C5: 87.7
C2-C3-C4: 89.2
C3-C4-C5: 87.8
C4-C5-O6: 119.3
C4-C5-C2: 89.0
O6-C5-C2: 117.6